Computed isomers of C10H18O2 (isolated molecules, 298.15 K, ±0.2 kcal/mol):

isomer	ΔH relative to the lowest isomer listed (kcal/mol)
CC[C@H]1C[C@H](C(C)(C)C)OC1=O	0.8
CC[C@H]1C[C@@H](C(C)(C)C)OC1=O	0.0